Distorted molecules: calculated positions (Å) and forces (eV/Å, ±0.009); atoms in the order of the SMILES, hydrogens last

**O=C=C(CCO)CCCl**

Energy above the relaxed shape: 0.680 eV

Positions:
O1 -0.789 2.436 1.926
C2 -0.478 1.389 1.425
C3 -0.393 0.215 0.863
C4 -1.350 -0.337 -0.112
C5 -1.370 0.454 -1.457
O6 -0.099 0.370 -2.110
C7 0.836 -0.666 1.259
C8 1.886 -0.812 0.186
Cl9 2.655 0.823 -0.224
H10 -2.418 -0.339 0.330
H11 -1.101 -1.324 -0.281
H12 -1.653 1.523 -1.241
H13 -2.149 0.021 -2.137
H14 0.535 0.805 -1.650
H15 1.365 -0.210 2.135
H16 0.547 -1.631 1.570
H17 1.434 -1.151 -0.774
H18 2.664 -1.431 0.495

Forces:
O1 1.297 -2.421 -1.130
C2 -2.037 2.861 1.106
C3 2.507 -1.369 1.056
C4 -2.964 2.541 -0.227
C5 -0.193 0.030 0.407
O6 -3.673 -2.162 -2.237
C7 0.544 2.701 0.458
C8 -1.504 1.492 -1.779
Cl9 -0.432 -0.918 0.292
H10 1.473 0.045 -0.728
H11 0.534 -2.116 -0.524
H12 0.287 -0.915 -0.258
H13 0.900 0.380 0.471
H14 2.710 2.169 2.291
H15 -0.584 -0.284 -0.530
H16 -0.678 -1.225 0.247
H17 0.507 0.159 0.692
H18 1.309 -0.967 0.394

**C=C[C@@H](CC#N)O/C=C/Oc1ccccc1**

Energy above the relaxed shape: 2.655 eV

Positions:
C1 2.441 0.187 0.896
C2 2.044 -1.110 0.639
C3 2.027 -1.550 -0.682
C4 3.184 -2.632 -0.928
C5 3.233 -3.754 0.033
N6 3.227 -4.497 0.809
O7 0.837 -2.374 -0.881
C8 -0.352 -1.709 -0.905
C9 -0.440 -0.404 -1.005
O10 -1.780 0.131 -1.211
C11 -2.065 1.142 -0.377
C12 -1.501 1.430 0.852
C13 -1.958 2.559 1.618
C14 -3.053 3.297 1.227
C15 -3.750 2.873 0.090
C16 -3.392 1.835 -0.780
H17 2.679 0.906 0.049
H18 2.577 0.589 1.927
H19 1.915 -1.828 1.478
H20 2.077 -0.823 -1.497
H21 4.117 -2.114 -0.967
H22 3.003 -3.130 -1.983
H23 -1.204 -2.353 -0.997
H24 0.325 0.346 -0.924
H25 -0.647 0.914 1.025
H26 -1.432 2.769 2.568
H27 -3.386 3.931 1.864
H28 -4.658 3.435 -0.241
H29 -3.788 1.589 -1.653

Forces:
C1 -0.157 -0.572 -0.122
C2 1.484 3.944 3.990
C3 -0.139 -4.398 -2.985
C4 -1.492 -0.861 -2.243
C5 -0.281 9.590 -8.750
N6 0.036 -8.651 8.712
O7 0.014 -0.044 -0.023
C8 1.115 -0.605 -0.515
C9 -2.578 1.602 -0.262
O10 2.733 -0.947 0.164
C11 -5.137 1.798 -0.364
C12 -1.957 2.320 -1.374
C13 0.952 -1.222 0.007
C14 2.439 -5.162 -3.209
C15 -1.744 0.219 -2.360
C16 5.915 0.831 6.205
H17 -0.453 -1.043 1.132
H18 -0.160 -0.495 -0.993
H19 -0.114 0.553 -0.889
H20 0.174 0.188 0.390
H21 0.683 0.185 0.094
H22 0.309 1.156 1.967
H23 -0.170 -0.171 0.143
H24 0.078 -0.017 -0.064
H25 2.464 -1.364 1.355
H26 -0.397 -0.030 -0.700
H27 -2.335 4.466 3.515
H28 0.724 -0.381 0.604
H29 -2.006 -0.889 -3.427